**Bonds broken and formed, computed (gas phase, 298.15 K, bond dissociation enthalpies in kcal/mol, machine-learned potential, ±0.5 kcal/mol)**

NC=Cc1ccccc1 + CCl (chloromethane) → CC(N)=Cc1ccccc1 + Cl (hydrogen chloride); broken C-H in NC=Cc1ccccc1 106.6, C-Cl in CCl (chloromethane) 83.6; formed C-C in CC(N)=Cc1ccccc1 99.1, H-Cl in Cl (hydrogen chloride) 103.0; ΔH 190.2 - 202.1 = -11.9 kcal/mol